# Conformers, computed (isolated molecules, atoms numbered as in the SMILES, hydrogens last, ±0.4 kJ/mol)

## CO[C@H]1c2ccc(C#N)cc2C[C@H](C(=O)c2nn[nH]n2)[C@@H]1Br

conformer	shape	ΔE (kJ/mol)
1	C1-O2-C3-C4 164°; C12-C13-C14-O15 -6°; C13-C14-C16-N17 -4°	0.0
2	C1-O2-C3-C4 161°; C12-C13-C14-O15 -7°; C13-C14-C16-N17 176°	7.4
3	C1-O2-C3-C4 156°; C12-C13-C14-O15 -127°; C13-C14-C16-N17 14°	9.4
4	C1-O2-C3-C4 -65°; C12-C13-C14-O15 -6°; C13-C14-C16-N17 -11°	11.2
5	C1-O2-C3-C4 156°; C12-C13-C14-O15 -125°; C13-C14-C16-N17 -169°	13.5

## CO[C@H]1c2ccc(C#N)cc2C[C@@H](C(=O)c2nn[nH]n2)[C@H]1Br

conformer	shape	ΔE (kJ/mol)
1	C1-O2-C3-C4 172°; C12-C13-C14-O15 5°; C13-C14-C16-N17 10°	0.0
2	C1-O2-C3-C4 172°; C12-C13-C14-O15 6°; C13-C14-C16-N17 -171°	7.0
3	C1-O2-C3-C4 174°; C12-C13-C14-O15 127°; C13-C14-C16-N17 -17°	8.5
4	C1-O2-C3-C4 173°; C12-C13-C14-O15 127°; C13-C14-C16-N17 166°	13.2

## CO[C@H]1c2ccncc2[C@H](N(C)C)[C@@H](C(=O)O)[C@]1(O)C(=O)O

conformer	shape	ΔE (kJ/mol)
1	C1-O2-C3-C4 123°; C9-C10-N11-C12 154°; C10-C14-C15-O16 -115°; C14-C15-O17-H38 180°; C14-C18-O19-H39 152°; hydrogen bond O19-H···O2 2.08 Å; hydrogen bond O22-H···O19 1.95 Å	0.0
2	C1-O2-C3-C4 98°; C9-C10-N11-C12 -51°; C10-C14-C15-O16 7°; C14-C15-O17-H38 -178°; C14-C18-O19-H39 -142°; hydrogen bond O19-H···O21 2.08 Å	0.8
3	C1-O2-C3-C4 99°; C9-C10-N11-C12 169°; C10-C14-C15-O16 -166°; C14-C15-O17-H38 177°; C14-C18-O19-H39 -137°; hydrogen bond O19-H···O21 2.05 Å	3.4
4	C1-O2-C3-C4 -60°; C9-C10-N11-C12 157°; C10-C14-C15-O16 -126°; C14-C15-O17-H38 178°; C14-C18-O19-H39 -101°; hydrogen bond O19-H···O21 2.09 Å	3.9
5	C1-O2-C3-C4 95°; C9-C10-N11-C12 164°; C10-C14-C15-O16 9°; C14-C15-O17-H38 -177°; C14-C18-O19-H39 -176°	4.2

## CO[C@H]1c2ccncc2[C@@H](N(C)C)[C@H](C(=O)O)[C@@]1(O)C(=O)O

conformer	shape	ΔE (kJ/mol)
1	C1-O2-C3-C4 134°; C9-C10-N11-C12 -82°; C10-C14-C15-O16 -119°; C14-C15-O17-H38 -6°; C14-C18-O19-H39 52°; hydrogen bond O17-H···N11 1.89 Å; hydrogen bond O19-H···O16 2.01 Å; hydrogen bond O22-H···O19 2.00 Å	0.0
2	C1-O2-C3-C4 76°; C9-C10-N11-C12 75°; C10-C14-C15-O16 -72°; C14-C15-O17-H38 179°; C14-C18-O19-H39 47°; hydrogen bond O19-H···O16 2.00 Å	3.3
3	C1-O2-C3-C4 -56°; C9-C10-N11-C12 73°; C10-C14-C15-O16 -75°; C14-C15-O17-H38 178°; C14-C18-O19-H39 45°; hydrogen bond O19-H···O16 1.94 Å; hydrogen bond O22-H···O19 2.03 Å	10.9
4	C1-O2-C3-C4 -54°; C9-C10-N11-C12 -90°; C10-C14-C15-O16 -136°; C14-C15-O17-H38 -6°; C14-C18-O19-H39 133°; hydrogen bond O17-H···N11 1.70 Å; hydrogen bond O19-H···O21 2.06 Å	11.7
5	C1-O2-C3-C4 69°; C9-C10-N11-C12 45°; C10-C14-C15-O16 -159°; C14-C15-O17-H38 178°; C14-C18-O19-H39 134°; hydrogen bond O19-H···O21 2.02 Å	16.5